## Enthalpies of homolysis (calculated, gas phase, 298.15 K, machine-learned potential, ±2 kJ/mol)

### CCCC(=O)C=CCS(C)(=O)=O

{"bond": "C-S", "radicals_formed": "[CH2]C=CC(=O)CCC + C[S](=O)=O", "enthalpy_of_homolysis_kj_per_mol": 229.3}
{"bond": "C-S", "radicals_formed": "CCCC(=O)C=CC[S](=O)=O + [CH3]", "enthalpy_of_homolysis_kj_per_mol": 305.5}
{"bond": "C-C", "radicals_formed": "[CH2]C + [CH2]C(=O)C=CCS(C)(=O)=O", "enthalpy_of_homolysis_kj_per_mol": 347.7}
{"bond": "C-C", "radicals_formed": "[CH2]CC + CS(=O)(=O)CC=C[C]=O", "enthalpy_of_homolysis_kj_per_mol": 355.5}
{"bond": "C-H", "radicals_formed": "CCCC(=O)C=C[CH]S(C)(=O)=O + [H]", "enthalpy_of_homolysis_kj_per_mol": 363.1}
{"bond": "C-C", "radicals_formed": "[CH3] + [CH2]CC(=O)C=CCS(C)(=O)=O", "enthalpy_of_homolysis_kj_per_mol": 374.7}
{"bond": "C-H", "radicals_formed": "CC[CH]C(=O)C=CCS(C)(=O)=O + [H]", "enthalpy_of_homolysis_kj_per_mol": 380.6}
{"bond": "C-C", "radicals_formed": "CCC[C]=O + [CH]=CCS(C)(=O)=O", "enthalpy_of_homolysis_kj_per_mol": 402.9}
{"bond": "C-H", "radicals_formed": "C[CH]CC(=O)C=CCS(C)(=O)=O + [H]", "enthalpy_of_homolysis_kj_per_mol": 413.3}
{"bond": "C-H", "radicals_formed": "[CH2]CCC(=O)C=CCS(C)(=O)=O + [H]", "enthalpy_of_homolysis_kj_per_mol": 425.0}
{"bond": "C-C", "radicals_formed": "[CH]=CC(=O)CCC + [CH2]S(C)(=O)=O", "enthalpy_of_homolysis_kj_per_mol": 436.6}
{"bond": "C-H", "radicals_formed": "[CH2]S(=O)(=O)CC=CC(=O)CCC + [H]", "enthalpy_of_homolysis_kj_per_mol": 439.4}
{"bond": "C-H", "radicals_formed": "CCCC(=O)C=[C]CS(C)(=O)=O + [H]", "enthalpy_of_homolysis_kj_per_mol": 455.4}
{"bond": "C-H", "radicals_formed": "CCCC(=O)[C]=CCS(C)(=O)=O + [H]", "enthalpy_of_homolysis_kj_per_mol": 456.6}

### CCCC(=O)C=CCSC

{"bond": "C-S", "radicals_formed": "[CH2]C=CC(=O)CCC + C[S]", "enthalpy_of_homolysis_kj_per_mol": 236.9}
{"bond": "C-S", "radicals_formed": "CCCC(=O)C=CC[S] + [CH3]", "enthalpy_of_homolysis_kj_per_mol": 314.5}
{"bond": "C-H", "radicals_formed": "CCCC(=O)C=C[CH]SC + [H]", "enthalpy_of_homolysis_kj_per_mol": 330.2}
{"bond": "C-C", "radicals_formed": "[CH2]CC + CSCC=C[C]=O", "enthalpy_of_homolysis_kj_per_mol": 350.3}
{"bond": "C-C", "radicals_formed": "[CH2]C + [CH2]C(=O)C=CCSC", "enthalpy_of_homolysis_kj_per_mol": 350.7}
{"bond": "C-C", "radicals_formed": "[CH3] + [CH2]CC(=O)C=CCSC", "enthalpy_of_homolysis_kj_per_mol": 374.8}
{"bond": "C-H", "radicals_formed": "CC[CH]C(=O)C=CCSC + [H]", "enthalpy_of_homolysis_kj_per_mol": 386.4}
{"bond": "C-H", "radicals_formed": "[CH2]SCC=CC(=O)CCC + [H]", "enthalpy_of_homolysis_kj_per_mol": 394.8}
{"bond": "C-C", "radicals_formed": "[CH]=CC(=O)CCC + [CH2]SC", "enthalpy_of_homolysis_kj_per_mol": 395.3}
{"bond": "C-C", "radicals_formed": "CCC[C]=O + [CH]=CCSC", "enthalpy_of_homolysis_kj_per_mol": 404.5}
{"bond": "C-H", "radicals_formed": "C[CH]CC(=O)C=CCSC + [H]", "enthalpy_of_homolysis_kj_per_mol": 414.6}
{"bond": "C-H", "radicals_formed": "[CH2]CCC(=O)C=CCSC + [H]", "enthalpy_of_homolysis_kj_per_mol": 424.4}
{"bond": "C-H", "radicals_formed": "CCCC(=O)C=[C]CSC + [H]", "enthalpy_of_homolysis_kj_per_mol": 454.0}
{"bond": "C-H", "radicals_formed": "CCCC(=O)[C]=CCSC + [H]", "enthalpy_of_homolysis_kj_per_mol": 456.6}

### CCCC(=O)C=CC[N+](=O)[O-]

{"bond": "C-N", "radicals_formed": "[CH2]C=CC(=O)CCC + O=[N+][O-]", "enthalpy_of_homolysis_kj_per_mol": 176.4}
{"bond": "C-H", "radicals_formed": "CCCC(=O)C=C[CH][N+](=O)[O-] + [H]", "enthalpy_of_homolysis_kj_per_mol": 347.2}
{"bond": "C-C", "radicals_formed": "[CH2]C + [CH2]C(=O)C=CC[N+](=O)[O-]", "enthalpy_of_homolysis_kj_per_mol": 348.2}
{"bond": "C-C", "radicals_formed": "[CH2]CC + O=[C]C=CC[N+](=O)[O-]", "enthalpy_of_homolysis_kj_per_mol": 356.6}
{"bond": "C-C", "radicals_formed": "[CH3] + [CH2]CC(=O)C=CC[N+](=O)[O-]", "enthalpy_of_homolysis_kj_per_mol": 374.6}
{"bond": "C-H", "radicals_formed": "CC[CH]C(=O)C=CC[N+](=O)[O-] + [H]", "enthalpy_of_homolysis_kj_per_mol": 381.1}
{"bond": "C-C", "radicals_formed": "CCC[C]=O + [CH]=CC[N+](=O)[O-]", "enthalpy_of_homolysis_kj_per_mol": 401.9}
{"bond": "C-H", "radicals_formed": "C[CH]CC(=O)C=CC[N+](=O)[O-] + [H]", "enthalpy_of_homolysis_kj_per_mol": 413.5}
{"bond": "C-C", "radicals_formed": "[CH]=CC(=O)CCC + [CH2][N+](=O)[O-]", "enthalpy_of_homolysis_kj_per_mol": 417.8}
{"bond": "C-H", "radicals_formed": "[CH2]CCC(=O)C=CC[N+](=O)[O-] + [H]", "enthalpy_of_homolysis_kj_per_mol": 426.5}
{"bond": "C-H", "radicals_formed": "CCCC(=O)C=[C]C[N+](=O)[O-] + [H]", "enthalpy_of_homolysis_kj_per_mol": 459.5}
{"bond": "C-H", "radicals_formed": "CCCC(=O)[C]=CC[N+](=O)[O-] + [H]", "enthalpy_of_homolysis_kj_per_mol": 465.2}